Reaction enthalpies from bond strengths (computed, isolated molecules, 298.15 K, bond dissociation enthalpies in kcal/mol, machine-learned potential, ±0.4 kcal/mol)

CBCP(C)C + hydrogen bromide (Br) -> bromomethane (CBr) + BCP(C)C; broken C-B in CBCP(C)C 104.8, Br-H in hydrogen bromide (Br) 87.2; formed C-Br in bromomethane (CBr) 70.2, B-H in BCP(C)C 104.2; ΔH 192.0 - 174.4 = 17.6 kcal/mol

CBO + methane (C) -> CBC + water (O); broken B-O in CBO 151.6, C-H in methane (C) 104.7; formed B-C in CBC 104.4, O-H in water (O) 118.6; ΔH 256.3 - 223.0 = 33.3 kcal/mol

CBOC + chloromethane (CCl) -> methane (C) + COBCCl; broken H-C in CBOC 97.3, C-Cl in chloromethane (CCl) 83.6; formed H-C in methane (C) 104.7, C-Cl in COBCCl 76.9; ΔH 180.9 - 181.6 = -0.7 kcal/mol

CBOC(C)=O + water (O) -> acetic acid (CC(=O)O) + CBO; broken C-O in CBOC(C)=O 87.6, O-H in water (O) 118.6; formed C-O in acetic acid (CC(=O)O) 109.3, O-H in CBO 103.0; ΔH 206.2 - 212.3 = -6.1 kcal/mol